Conformers of O=C(O)[C@H](CCO)CCCl (calculated, gas phase, atoms numbered as in the SMILES, hydrogens last, ±0.1 kcal/mol)

| conformer | shape | energy above the lowest (kcal/mol) |
| --- | --- | --- |
| 1 | O1-C2-O3-H11 -1°; O1-C2-C4-C5 35°; C2-C4-C5-C6 72°; C4-C5-C6-O7 -53°; C5-C6-O7-H17 -52° | 0.00 |
| 2 | O1-C2-O3-H11 -1°; O1-C2-C4-C5 87°; C2-C4-C5-C6 53°; C4-C5-C6-O7 55°; C5-C6-O7-H17 -81° | 0.06 |
| 3 | O1-C2-O3-H11 3°; O1-C2-C4-C5 -94°; C2-C4-C5-C6 65°; C4-C5-C6-O7 -73°; C5-C6-O7-H17 79°; hydrogen bond O7-H···O1 2.12 Å | 0.16 |
| 4 | O1-C2-O3-H11 0°; O1-C2-C4-C5 51°; C2-C4-C5-C6 65°; C4-C5-C6-O7 63°; C5-C6-O7-H17 -177° | 0.51 |
| 5 | O1-C2-O3-H11 2°; O1-C2-C4-C5 -7°; C2-C4-C5-C6 65°; C4-C5-C6-O7 -96°; C5-C6-O7-H17 51°; hydrogen bond O7-H···O1 1.90 Å | 1.43 |